**Conformers (calculated, gas phase, atoms numbered as in the SMILES, hydrogens last, ±0.1 kcal/mol)**

**CS(=O)(=O)c1ccc2cc(C=O)oc2c1**

{"conformer": "1", "shape": "C1-S2-C5-C6 -85°; C9-C10-C11-O12 0°", "delta_e_kcal_per_mol": 0.00}
{"conformer": "2", "shape": "C1-S2-C5-C6 -87°; C9-C10-C11-O12 180°", "delta_e_kcal_per_mol": 0.60}

**Cc1nnn(CN)n1**

{"conformer": "1", "shape": "N4-N5-C6-N7 -102°; N5-C6-N7-H14 -60°", "delta_e_kcal_per_mol": 0.00}
{"conformer": "2", "shape": "N4-N5-C6-N7 -106°; N5-C6-N7-H14 156°", "delta_e_kcal_per_mol": 3.23}
{"conformer": "3", "shape": "N4-N5-C6-N7 -93°; N5-C6-N7-H14 97°", "delta_e_kcal_per_mol": 3.33}

**FC(F)(F)[C@H]1CCC=C1c1ccco1**

{"conformer": "1", "shape": "F1-C2-C5-C6 65°; C8-C9-C10-C11 -177°", "delta_e_kcal_per_mol": 0.00}
{"conformer": "2", "shape": "F1-C2-C5-C6 67°; C8-C9-C10-C11 22°", "delta_e_kcal_per_mol": 1.09}
{"conformer": "3", "shape": "F1-C2-C5-C6 -62°; C8-C9-C10-C11 41°", "delta_e_kcal_per_mol": 2.82}

**CC(=O)N[C@H]1CO[C@H]2NCCC[C@@H]12**

{"conformer": "1", "shape": "C1-C2-N4-C5 176°; C2-N4-C5-C6 139°; O7 on C8 equatorial; C5 on C13 axial", "delta_e_kcal_per_mol": 0.00}
{"conformer": "2", "shape": "C1-C2-N4-C5 173°; C2-N4-C5-C6 141°; O7 on C8 equatorial; C5 on C13 axial", "delta_e_kcal_per_mol": 0.00}
{"conformer": "3", "shape": "C1-C2-N4-C5 -20°; C2-N4-C5-C6 151°; O7 on C8 equatorial; C5 on C13 axial", "delta_e_kcal_per_mol": 2.85}
{"conformer": "4", "shape": "C1-C2-N4-C5 174°; C2-N4-C5-C6 165°; O7 on C8 axial; C5 on C13 equatorial", "delta_e_kcal_per_mol": 3.90}
{"conformer": "5", "shape": "C1-C2-N4-C5 179°; C2-N4-C5-C6 159°; O7 on C8 axial; C5 on C13 equatorial", "delta_e_kcal_per_mol": 3.93}

**CC(=O)N[C@H]1CO[C@@H]2NCCC[C@H]21**

{"conformer": "1", "shape": "C1-C2-N4-C5 178°; C2-N4-C5-C6 160°; O7 on C8 equatorial; C5 on C13 equatorial", "delta_e_kcal_per_mol": 0.00}
{"conformer": "2", "shape": "C1-C2-N4-C5 -180°; C2-N4-C5-C6 76°; O7 on C8 equatorial; C5 on C13 equatorial", "delta_e_kcal_per_mol": 0.47}
{"conformer": "3", "shape": "C1-C2-N4-C5 -179°; C2-N4-C5-C6 75°; O7 on C8 equatorial; C5 on C13 equatorial", "delta_e_kcal_per_mol": 1.19}
{"conformer": "4", "shape": "C1-C2-N4-C5 180°; C2-N4-C5-C6 -58°; O7 on C8 equatorial; C5 on C13 equatorial", "delta_e_kcal_per_mol": 2.00}
{"conformer": "5", "shape": "C1-C2-N4-C5 -12°; C2-N4-C5-C6 156°; O7 on C8 equatorial; C5 on C13 equatorial", "delta_e_kcal_per_mol": 2.75}

**CC(=O)N[C@H]1CO[C@@H]2NCCC[C@@H]21**

{"conformer": "1", "shape": "C1-C2-N4-C5 -179°; C2-N4-C5-C6 73°; O7 on C8 equatorial; C5 on C13 axial", "delta_e_kcal_per_mol": 0.00}
{"conformer": "2", "shape": "C1-C2-N4-C5 179°; C2-N4-C5-C6 172°; O7 on C8 axial; C5 on C13 equatorial", "delta_e_kcal_per_mol": 1.79}
{"conformer": "3", "shape": "C1-C2-N4-C5 -6°; C2-N4-C5-C6 134°; O7 on C8 equatorial; C5 on C13 axial", "delta_e_kcal_per_mol": 1.90}
{"conformer": "4", "shape": "C1-C2-N4-C5 5°; C2-N4-C5-C6 109°; O7 on C8 equatorial; C5 on C13 axial", "delta_e_kcal_per_mol": 2.03}
{"conformer": "5", "shape": "C1-C2-N4-C5 177°; C2-N4-C5-C6 74°; O7 on C8 axial; C5 on C13 equatorial", "delta_e_kcal_per_mol": 2.52}